# Computed bond strengths (gas phase, 298.15 K, ±0.03 eV)

## O=C(CC(F)(F)F)Nc1cccc(C(F)(F)F)c1

bond: radicals formed, bond dissociation enthalpy (eV)
C-C: O=[C]Nc1cccc(C(F)(F)F)c1 + [CH2]C(F)(F)F, 3.800
C-C: [CH2]C(=O)Nc1cccc(C(F)(F)F)c1 + F[C](F)F, 4.075
C-F: O=C(C[C](F)F)Nc1cccc(C(F)(F)F)c1 + [F], 5.478
C-N: O=[C]CC(F)(F)F + [NH]c1cccc(C(F)(F)F)c1, 3.697
C-N: [NH]C(=O)CC(F)(F)F + FC(F)(F)c1c[c]ccc1, 4.840
C-C: O=C(CC(F)(F)F)Nc1c[c]ccc1 + F[C](F)F, 4.777
C-F: O=C(CC(F)(F)F)Nc1cccc([C](F)F)c1 + [F], 5.166
C-H: O=C([CH]C(F)(F)F)Nc1cccc(C(F)(F)F)c1 + [H], 4.339
N-H: O=C(CC(F)(F)F)[N]c1cccc(C(F)(F)F)c1 + [H], 4.269
C-H: O=C(CC(F)(F)F)Nc1[c]ccc(C(F)(F)F)c1 + [H], 4.927
C-H: O=C(CC(F)(F)F)Nc1c[c]cc(C(F)(F)F)c1 + [H], 4.917
C-H: O=C(CC(F)(F)F)Nc1cc[c]c(C(F)(F)F)c1 + [H], 4.988
C-H: O=C(CC(F)(F)F)Nc1[c]c(C(F)(F)F)ccc1 + [H], 4.976

## O=C(CC(F)(F)F)Nc1cccc(C2CC2)c1

C-C: O=[C]Nc1cccc(C2CC2)c1 + [CH2]C(F)(F)F, 3.732
C-C: [CH2]C(=O)Nc1cccc(C2CC2)c1 + F[C](F)F, 4.047
C-F: O=C(C[C](F)F)Nc1cccc(C2CC2)c1 + [F], 5.480
C-N: O=[C]CC(F)(F)F + [NH]c1cccc(C2CC2)c1, 3.633
C-N: [NH]C(=O)CC(F)(F)F + [c]1cccc(C2CC2)c1, 4.795
C-C: O=C(CC(F)(F)F)Nc1c[c]ccc1 + [CH]1CC1, 4.853
C-H: O=C([CH]C(F)(F)F)Nc1cccc(C2CC2)c1 + [H], 4.323
N-H: O=C(CC(F)(F)F)[N]c1cccc(C2CC2)c1 + [H], 4.249
C-H: O=C(CC(F)(F)F)Nc1[c]ccc(C2CC2)c1 + [H], 4.922
C-H: O=C(CC(F)(F)F)Nc1c[c]cc(C2CC2)c1 + [H], 4.844
C-H: O=C(CC(F)(F)F)Nc1cc[c]c(C2CC2)c1 + [H], 4.869
C-H: O=C(CC(F)(F)F)Nc1cccc([C]2CC2)c1 + [H], 4.212
C-H: O=C(CC(F)(F)F)Nc1cccc(C2[CH]C2)c1 + [H], 4.656
C-H: O=C(CC(F)(F)F)Nc1[c]c(C2CC2)ccc1 + [H], 4.924

## O=C(CC(F)(F)F)Nc1cccc(CO)c1

C-C: O=[C]Nc1cccc(CO)c1 + [CH2]C(F)(F)F, 3.791
C-C: [CH2]C(=O)Nc1cccc(CO)c1 + F[C](F)F, 4.086
C-F: O=C(C[C](F)F)Nc1cccc(CO)c1 + [F], 5.479
C-N: O=[C]CC(F)(F)F + [NH]c1cccc(CO)c1, 3.675
C-N: [NH]C(=O)CC(F)(F)F + OCc1c[c]ccc1, 4.840
C-C: O=C(CC(F)(F)F)Nc1c[c]ccc1 + [CH2]O, 4.312
C-O: [CH2]c1cccc(NC(=O)CC(F)(F)F)c1 + [OH], 3.541
C-H: O=C([CH]C(F)(F)F)Nc1cccc(CO)c1 + [H], 4.327
N-H: O=C(CC(F)(F)F)[N]c1cccc(CO)c1 + [H], 4.205
C-H: O=C(CC(F)(F)F)Nc1[c]ccc(CO)c1 + [H], 4.932
C-H: O=C(CC(F)(F)F)Nc1c[c]cc(CO)c1 + [H], 4.888
C-H: O=C(CC(F)(F)F)Nc1cc[c]c(CO)c1 + [H], 4.920
C-H: O=C(CC(F)(F)F)Nc1cccc([CH]O)c1 + [H], 3.605
O-H: [O]Cc1cccc(NC(=O)CC(F)(F)F)c1 + [H], 4.551
C-H: O=C(CC(F)(F)F)Nc1[c]c(CO)ccc1 + [H], 4.923